Vibrations, computed (isolated molecules, harmonic)

C=CO[C@H](/C=C/[S@](C)=O)c1ccc(Cl)cc1, C12H13ClO2S:

Frequencies (harmonic, cm-1): 24, 26, 40, 61, 92, 110, 130, 145, 191, 214, 228, 235, 253, 295, 311, 334, 381, 389, 412, 469, 485, 530, 589, 640, 656, 691, 697, 712, 734, 777, 789, 837, 842, 844, 875, 950, 962, 972, 977, 984, 987, 993, 999, 1035, 1105, 1120, 1120, 1125, 1192, 1194, 1220, 1243, 1287, 1306, 1317, 1329, 1340, 1359, 1374, 1438, 1448, 1454, 1472, 1530, 1625, 1646, 1676, 1689, 3009, 3043, 3150, 3159, 3162, 3173, 3181, 3194, 3200, 3209, 3213, 3214, 3275
Zero-point energy: 584 kJ/mol
Entropy at 298.15 K (vibrations below 60 cm^-1 counted as 60): 546.6 J/(mol K)
Rotational constants (GHz): 0.572, 0.216, 0.176

C=CO[C@H](/C=C\[S@](C)=O)c1ccc(Cl)cc1, C12H13ClO2S:

Frequencies (harmonic, cm-1): 20, 43, 55, 60, 83, 107, 135, 164, 179, 223, 232, 239, 272, 281, 324, 354, 376, 413, 416, 465, 499, 539, 580, 638, 655, 676, 686, 702, 715, 726, 753, 843, 847, 854, 888, 952, 972, 977, 982, 983, 991, 998, 1029, 1036, 1038, 1110, 1118, 1123, 1197, 1215, 1233, 1242, 1298, 1317, 1326, 1333, 1355, 1380, 1385, 1438, 1455, 1457, 1471, 1530, 1623, 1645, 1667, 1679, 3044, 3118, 3141, 3153, 3158, 3164, 3176, 3182, 3199, 3207, 3210, 3214, 3270
Zero-point energy: 585 kJ/mol
Entropy at 298.15 K (vibrations below 60 cm^-1 counted as 60): 544.2 J/(mol K)
Rotational constants (GHz): 0.626, 0.252, 0.196